**Geometry, calculated (gas phase, Å, at the energy minimum)**

33
C10H14N4O3SSi
N 1.0996 2.5064 3.9855
S -1.9305 0.2783 1.0348
H 1.3098 -3.1512 0.9814
H -0.5702 -3.7843 -1.5282
H -0.6426 3.9613 -1.7784
H -1.9462 2.8244 0.0074
H -0.9837 -2.4637 -2.6192
C 0.0075 0.1737 -0.9459
H 1.0798 2.6734 -3.0204
H 1.3930 -1.4921 1.5369
C 0.4989 2.1997 -2.2415
N -0.6770 2.6608 2.6347
Si 0.4299 -1.6787 -0.7609
O -2.1503 -1.1111 0.8109
H 2.3556 -2.9806 -1.5164
O 0.2371 3.3749 3.3647
C 0.7234 0.8585 -1.9381
H -0.1570 -2.3857 1.5653
H -1.8366 -2.6335 -1.0784
C -0.9580 0.9483 -0.2708
H 2.8416 -1.3010 -1.3121
H -0.3697 -0.5508 2.4692
H 1.4817 0.3327 -2.4995
C 0.7607 -2.2080 1.0063
C -0.8717 -2.7356 -1.5687
H 1.9472 -1.8031 -2.7525
C -0.3240 1.4282 2.8499
C -0.4610 2.9211 -1.5510
N 0.7745 1.3308 3.6811
C 2.0416 -1.9471 -1.6760
O -2.9943 1.1705 1.3232
N -0.9154 0.2924 2.3599
C -1.1940 2.2912 -0.5532
SMILES: C[Si](C)(C)c1ccccc1S(=O)(=O)Nc1nnon1